Calculated enthalpies of isomers of C11H10N2O (gas phase, 298.15 K, ±3 kJ/mol):

| isomer | relative enthalpy (kJ/mol) |
| --- | --- |
| CC(=O)c1ccc2ccc(N)nc2c1 | 0 |
| NCc1ccc2ccc(C=O)nc2c1 | 75 |